**Geometry, computed (isolated molecules, Å, at the energy minimum)**

**O[C@@H](COc1ncn[nH]1)Cc1cccc(C(F)(F)F)c1, C12H12F3N3O2**

Rotational constants (GHz): 0.545, 0.282, 0.251

32
O[C@@H](COc1ncn[nH]1)Cc1cccc(C(F)(F)F)c1 C12H12F3N3O2
F 4.1271 1.8747 -0.1402
N -1.8328 0.0307 -1.6605
C -0.6516 -0.5476 -1.6159
C -1.8165 -1.7473 1.0104
O -2.8087 -0.7617 0.8390
H 1.2407 0.0077 -2.3848
H -2.2995 -2.5754 1.5398
C -0.6806 -1.2568 1.9252
C 0.0690 -0.0485 1.4324
F 3.3033 0.3697 -1.4406
O -0.3028 -1.6654 -0.9982
F 4.1137 -0.1900 0.4717
C 0.1379 2.3164 0.9037
H -2.1966 -2.5076 -0.9648
C -1.3453 -2.3735 -0.2973
C -0.5368 1.2095 1.4075
N 0.2497 0.1572 -2.3081
H -2.6783 -0.3438 -0.0287
H -1.5487 1.3112 1.7728
H -0.3498 3.2803 0.8843
H 1.9582 3.0411 0.0125
N -0.3420 1.2670 -2.8351
C 1.4325 2.1892 0.4174
H -2.3388 1.8604 -2.6709
C 3.4022 0.7567 -0.1439
C 2.0465 0.9426 0.4607
H -1.1431 -1.0254 2.8853
C -1.5810 1.1390 -2.4235
H 0.0177 -2.0801 2.0905
H -0.8901 -3.3382 -0.0895
C 1.3769 -0.1643 0.9685
H 1.8678 -1.1280 0.9799

**O[C@@H](CS)c1cnsn1, C4H6N2OS2**

Rotational constants (GHz): 2.208, 0.787, 0.674

15
O[C@@H](CS)c1cnsn1 C4H6N2OS2
C 0.3465 -0.6689 -0.6494
H -0.7317 -0.4165 2.1472
H 0.1936 -0.9421 -1.6958
N -1.5280 0.8658 -0.1503
H 1.8909 -0.6361 0.4931
N -0.2707 2.9944 -0.2732
S 0.0274 -1.5060 1.9816
O 1.7435 -0.6432 -0.4616
H -1.4007 -1.7331 0.0536
S -1.7826 2.4665 0.0031
C 0.4742 1.9251 -0.4958
C -0.3267 -1.7259 0.2166
H 0.0806 -2.7021 -0.0391
C -0.2441 0.7011 -0.4267
H 1.5276 2.0209 -0.7033